Conformers, calculated (gas phase, atoms numbered as in the SMILES, hydrogens last, ±0.004 eV):

C=C[C@H](S)C[C@H](C=C)C(=O)OC:

| conformer | shape | energy above the lowest (eV) |
| --- | --- | --- |
| 1 | C1-C2-C3-S4 -115°; C2-C3-S4-H17 50°; C2-C3-C5-C6 -70°; C3-C5-C6-C7 -171°; C5-C6-C7-C8 119° | 0.000 |
| 2 | C1-C2-C3-S4 -113°; C2-C3-S4-H17 -65°; C2-C3-C5-C6 -63°; C3-C5-C6-C7 -66°; C5-C6-C7-C8 114° | 0.026 |
| 3 | C1-C2-C3-S4 -117°; C2-C3-S4-H17 -62°; C2-C3-C5-C6 -177°; C3-C5-C6-C7 180°; C5-C6-C7-C8 123° | 0.028 |
| 4 | C1-C2-C3-S4 -115°; C2-C3-S4-H17 -66°; C2-C3-C5-C6 -63°; C3-C5-C6-C7 -65°; C5-C6-C7-C8 121° | 0.041 |
| 5 | C1-C2-C3-S4 119°; C2-C3-S4-H17 -53°; C2-C3-C5-C6 -172°; C3-C5-C6-C7 180°; C5-C6-C7-C8 122° | 0.051 |

C=C[C@H](S)C[C@@H](C=C)C(=O)OC:

| conformer | shape | energy above the lowest (eV) |
| --- | --- | --- |
| 1 | C1-C2-C3-S4 -118°; C2-C3-S4-H17 52°; C2-C3-C5-C6 -177°; C3-C5-C6-C7 62°; C5-C6-C7-C8 -109° | 0.000 |
| 2 | C1-C2-C3-S4 -118°; C2-C3-S4-H17 -171°; C2-C3-C5-C6 -64°; C3-C5-C6-C7 179°; C5-C6-C7-C8 -119° | 0.013 |
| 3 | C1-C2-C3-S4 -120°; C2-C3-S4-H17 51°; C2-C3-C5-C6 -64°; C3-C5-C6-C7 177°; C5-C6-C7-C8 4° | 0.039 |
| 4 | C1-C2-C3-S4 -120°; C2-C3-S4-H17 51°; C2-C3-C5-C6 -70°; C3-C5-C6-C7 -58°; C5-C6-C7-C8 -95° | 0.060 |
| 5 | C1-C2-C3-S4 -116°; C2-C3-S4-H17 -75°; C2-C3-C5-C6 -179°; C3-C5-C6-C7 156°; C5-C6-C7-C8 106° | 0.063 |

C=C[C@H](S)C[C@H](C=C)C(F)(F)F:

| conformer | shape | energy above the lowest (eV) |
| --- | --- | --- |
| 1 | C1-C2-C3-S4 112°; C2-C3-S4-H17 -56°; C2-C3-C5-C6 -68°; C3-C5-C6-C7 -66°; C5-C6-C7-C8 116° | 0.000 |
| 2 | C1-C2-C3-S4 -117°; C2-C3-S4-H17 -57°; C2-C3-C5-C6 179°; C3-C5-C6-C7 -171°; C5-C6-C7-C8 114° | 0.063 |
| 3 | C1-C2-C3-S4 118°; C2-C3-S4-H17 152°; C2-C3-C5-C6 179°; C3-C5-C6-C7 -176°; C5-C6-C7-C8 112° | 0.071 |
| 4 | C1-C2-C3-S4 -121°; C2-C3-S4-H17 55°; C2-C3-C5-C6 71°; C3-C5-C6-C7 -69°; C5-C6-C7-C8 130° | 0.085 |
| 5 | C1-C2-C3-S4 -111°; C2-C3-S4-H17 52°; C2-C3-C5-C6 -65°; C3-C5-C6-C7 69°; C5-C6-C7-C8 106° | 0.091 |

C=C[C@H](S)C[C@@H](C=C)C(F)(F)F:

| conformer | shape | energy above the lowest (eV) |
| --- | --- | --- |
| 1 | C1-C2-C3-S4 -116°; C2-C3-S4-H17 -65°; C2-C3-C5-C6 -175°; C3-C5-C6-C7 63°; C5-C6-C7-C8 -116° | 0.000 |
| 2 | C1-C2-C3-S4 0°; C2-C3-S4-H17 -65°; C2-C3-C5-C6 -170°; C3-C5-C6-C7 64°; C5-C6-C7-C8 -115° | 0.012 |
| 3 | C1-C2-C3-S4 118°; C2-C3-S4-H17 150°; C2-C3-C5-C6 -177°; C3-C5-C6-C7 58°; C5-C6-C7-C8 -123° | 0.023 |
| 4 | C1-C2-C3-S4 -118°; C2-C3-S4-H17 168°; C2-C3-C5-C6 -180°; C3-C5-C6-C7 57°; C5-C6-C7-C8 -124° | 0.037 |
| 5 | C1-C2-C3-S4 -118°; C2-C3-S4-H17 -65°; C2-C3-C5-C6 -59°; C3-C5-C6-C7 165°; C5-C6-C7-C8 -116° | 0.070 |

C=C[C@H](S)C[C@H](C=C)C(F)F:

| conformer | shape | energy above the lowest (eV) |
| --- | --- | --- |
| 1 | C1-C2-C3-S4 -118°; C2-C3-S4-H16 55°; C2-C3-C5-C6 -64°; C3-C5-C6-C7 -66°; C5-C6-C7-C8 121° | 0.000 |
| 2 | C1-C2-C3-S4 -114°; C2-C3-S4-H16 -167°; C2-C3-C5-C6 -64°; C3-C5-C6-C7 -66°; C5-C6-C7-C8 122° | 0.037 |
| 3 | C1-C2-C3-S4 118°; C2-C3-S4-H16 153°; C2-C3-C5-C6 179°; C3-C5-C6-C7 -177°; C5-C6-C7-C8 117° | 0.102 |
| 4 | C1-C2-C3-S4 105°; C2-C3-S4-H16 164°; C2-C3-C5-C6 -67°; C3-C5-C6-C7 -63°; C5-C6-C7-C8 116° | 0.116 |
| 5 | C1-C2-C3-S4 -114°; C2-C3-S4-H16 -166°; C2-C3-C5-C6 -61°; C3-C5-C6-C7 -61°; C5-C6-C7-C8 -100° | 0.117 |

C=C[C@H](S)C[C@@H](C=C)C(F)F:

| conformer | shape | energy above the lowest (eV) |
| --- | --- | --- |
| 1 | C1-C2-C3-S4 121°; C2-C3-S4-H16 -58°; C2-C3-C5-C6 -175°; C3-C5-C6-C7 61°; C5-C6-C7-C8 -120° | 0.000 |
| 2 | C1-C2-C3-S4 -114°; C2-C3-S4-H16 -65°; C2-C3-C5-C6 -174°; C3-C5-C6-C7 65°; C5-C6-C7-C8 -118° | 0.021 |
| 3 | C1-C2-C3-S4 -114°; C2-C3-S4-H16 -60°; C2-C3-C5-C6 -173°; C3-C5-C6-C7 66°; C5-C6-C7-C8 -114° | 0.056 |
| 4 | C1-C2-C3-S4 120°; C2-C3-S4-H16 152°; C2-C3-C5-C6 -177°; C3-C5-C6-C7 59°; C5-C6-C7-C8 -123° | 0.062 |
| 5 | C1-C2-C3-S4 -119°; C2-C3-S4-H16 54°; C2-C3-C5-C6 -64°; C3-C5-C6-C7 155°; C5-C6-C7-C8 -120° | 0.090 |